Molecules in contact (computed, isolated molecules, best geometry found, against the relaxed molecules far apart, ±0.4 kJ/mol)

pair: binding energy (kJ/mol), closest contact
C#N (hydrogen cyanide) with CCl (chloromethane): 13, N···H 2.61 Å
CSC(=O)C[SiH3] with CNC (dimethylamine): 24, H···H 2.49 Å
[SiH3][C@@H]1C=COC1 with Cc1ccccc1 (toluene): 20, H···H 2.60 Å
C[C@@H](C#N)N=O with Nc1ccccc1 (aniline): 32, H···C 2.68 Å
CCC(=O)F with CS (methanethiol): 18, O···H 2.47 Å
COCCO with O=c1cc[nH]c(=O)[nH]1 (uracil): 51, O···H 1.82 Å